Electron affinities of radicals (calculated, gas phase, 298.15 K, machine-learned potential, ±0.5 kcal/mol)

radical: anion | electron affinity (kcal/mol)
- C[N]c1cnc(C)[nH]1: C[N-]c1cnc(C)[nH]1 | 27.1
- CNC1=CN=C(C)[N]1: CNc1cnc(C)[n-]1 | 40.3
- CC[C]1CC(F)OC1=O: CC[C-]1CC(F)OC1=O | 44.7
- C#Cc1ccc(S([CH2])=O)cc1: C#Cc1ccc(S([CH2-])=O)cc1 | 49.7
- [C]#Cc1ccc(S(C)=O)cc1: [C-]#Cc1ccc(S(C)=O)cc1 | 80.9